Computed conformers of COC(=O)CBC(C)=O (isolated molecules, atoms numbered as in the SMILES, hydrogens last, from a machine-learned potential, ±0.004 eV)

| conformer | shape | energy above the lowest (eV) |
| --- | --- | --- |
| 1 | C1-O2-C3-O4 0°; O2-C3-C5-B6 -134°; C3-C5-B6-C7 -9°; C5-B6-C7-C8 -86° | 0.000 |
| 2 | C1-O2-C3-O4 -2°; O2-C3-C5-B6 -57°; C3-C5-B6-C7 11°; C5-B6-C7-C8 96° | 0.053 |
| 3 | C1-O2-C3-O4 -1°; O2-C3-C5-B6 -82°; C3-C5-B6-C7 -172°; C5-B6-C7-C8 96° | 0.105 |
| 4 | C1-O2-C3-O4 1°; O2-C3-C5-B6 76°; C3-C5-B6-C7 162°; C5-B6-C7-C8 93° | 0.121 |